## Calculated bond dissociation enthalpies (gas phase, 298.15 K, ±1.8 kJ/mol)

### CS(=O)(=O)C1CCN1

bond: radicals formed; bond dissociation enthalpy (kJ/mol)
- C-H: [CH2]S(=O)(=O)C1CCN1 + [H]; 435
- C-H: CS(=O)(=O)C1[CH]CN1 + [H]; 422
- C-H: CS(=O)(=O)C1C[CH]N1 + [H]; 398
- N-H: CS(=O)(=O)C1CC[N]1 + [H]; 397
- C-H: CS(=O)(=O)[C]1CCN1 + [H]; 384
- C-S: C[S](=O)=O + [CH]1CCN1; 291
- C-S: [CH3] + O=[S](=O)C1CCN1; 286

### CSC1CCN1

- C-H: CSC1[CH]CN1 + [H]; 423
- N-H: CSC1CC[N]1 + [H]; 399
- C-H: CSC1C[CH]N1 + [H]; 396
- C-H: [CH2]SC1CCN1 + [H]; 393
- C-H: CS[C]1CCN1 + [H]; 380
- C-S: [CH3] + [S]C1CCN1; 311
- C-S: C[S] + [CH]1CCN1; 302

### C[Si](C)(C)C1CCN1

- C-H: [CH2][Si](C)(C)C1CCN1 + [H]; 422
- C-H: C[Si](C)(C)C1[CH]CN1 + [H]; 415
- C-H: C[Si](C)(C)C1C[CH]N1 + [H]; 391
- C-Si: [CH3] + C[Si](C)C1CCN1; 386
- N-H: C[Si](C)(C)C1CC[N]1 + [H]; 375
- C-H: C[Si](C)(C)[C]1CCN1 + [H]; 363
- C-Si: C[Si](C)C + [CH]1CCN1; 348

### ClC1CCN1

- C-H: ClC1[CH]CN1 + [H]; 426
- N-H: ClC1CC[N]1 + [H]; 411
- C-H: ClC1C[CH]N1 + [H]; 403
- C-H: Cl[C]1CCN1 + [H]; 395
- C-Cl: [Cl] + [CH]1CCN1; 357

### FC(F)(F)C1CCN1

- C-F: [F] + F[C](F)C1CCN1; 533
- C-H: FC(F)(F)C1[CH]CN1 + [H]; 429
- C-C: F[C](F)F + [CH]1CCN1; 407
- N-H: FC(F)(F)C1CC[N]1 + [H]; 404
- C-H: FC(F)(F)C1C[CH]N1 + [H]; 397
- C-H: FC(F)(F)[C]1CCN1 + [H]; 394

### FC(F)(F)OC1CCN1

- C-F: [F] + F[C](F)OC1CCN1; 535
- C-H: FC(F)(F)OC1[CH]CN1 + [H]; 432
- C-O: F[C](F)F + [O]C1CCN1; 427
- C-O: [O]C(F)(F)F + [CH]1CCN1; 422
- N-H: FC(F)(F)OC1CC[N]1 + [H]; 410
- C-H: FC(F)(F)OC1C[CH]N1 + [H]; 400
- C-H: FC(F)(F)O[C]1CCN1 + [H]; 399

### FC1CCN1

- C-F: [F] + [CH]1CCN1; 489
- C-H: FC1[CH]CN1 + [H]; 431
- N-H: FC1CC[N]1 + [H]; 411
- C-H: F[C]1CCN1 + [H]; 405
- C-H: FC1C[CH]N1 + [H]; 402

### N#CC1CCN1

- C-C: [C]#N + [CH]1CCN1; 484
- C-H: N#CC1[CH]CN1 + [H]; 431
- N-H: N#CC1CC[N]1 + [H]; 404
- C-H: N#CC1C[CH]N1 + [H]; 399
- C-H: N#C[C]1CCN1 + [H]; 355